## Computed electron affinities of radicals (gas phase, 298.15 K, ±0.5 kcal/mol)

radical: anion; electron affinity (kcal/mol)
- COCC1CCC=C1[O]: COCC1CCC=C1[O-]; 41.4